**Proton affinities, calculated (gas phase, 298.15 K, machine-learned potential, ±2 kJ/mol)**

**O=[N+]([O-])C1CCCO1**

ion formed: atom; proton affinity (kJ/mol)
- O=[N+]([O-])C1CCC[OH+]1: O; 776.6

**CC(=O)OCc1ccc(C)cc1**

- CC(=[OH+])OCc1ccc(C)cc1: O; 856.2
- CC(=O)[OH+]Cc1ccc(C)cc1: O; 780.4

**Nc1ccc(C=C=O)cc1**

- [NH3+]c1ccc(C=C=O)cc1: N; 885.9
- Nc1ccc(C=C=[OH+])cc1: O; 725.5

**C=CC1CCC(C=O)CC1**

- C=CC1CCC(C=[OH+])CC1: O; 804.4

**C=CCC(C=C)OC(C)=N**

- C=CCC(C=C)OC(C)=[NH2+]: N; 959.8
- C=CCC(C=C)[OH+]C(C)=N: O; 810.8

**O=C(O)c1cc(Br)ccn1**

- O=C(O)c1cc(Br)cc[nH+]1: N; 904.4
- OC(=[OH+])c1cc(Br)ccn1: O; 833.7

**C=CCCC(=O)OC(C=C)CC(C)=O**

- C=CCCC(=[OH+])OC(C=C)CC(C)=O: O; 896.0

**CC(C)(Cc1ccccc1)CS(C)(=O)=O**

- CC(C)(Cc1ccccc1)CS(C)(=O)=[OH+]: O; 850.7